Calculated conformers (gas phase, atoms numbered as in the SMILES, hydrogens last, ±0.004 eV)

C#CCCC(=O)NCC#N:

conformer  shape                                                                    relative energy (eV)
1          C2-C3-C4-C5 69°; C3-C4-C5-O6 97°; C4-C5-N7-C8 169°; C5-N7-C8-C9 -92°     0.000
2          C2-C3-C4-C5 70°; C3-C4-C5-O6 101°; C4-C5-N7-C8 173°; C5-N7-C8-C9 142°    0.013
3          C2-C3-C4-C5 67°; C3-C4-C5-O6 57°; C4-C5-N7-C8 178°; C5-N7-C8-C9 129°     0.015
4          C2-C3-C4-C5 180°; C3-C4-C5-O6 -2°; C4-C5-N7-C8 -174°; C5-N7-C8-C9 100°   0.024
5          C2-C3-C4-C5 -179°; C3-C4-C5-O6 0°; C4-C5-N7-C8 -177°; C5-N7-C8-C9 -172°  0.041

C#Cc1cccc(Oc2ccccc2)c1:

conformer  shape                                relative energy (eV)
1          C6-C7-O8-C9 -150°; C7-O8-C9-C10 46°  0.000
2          C6-C7-O8-C9 31°; C7-O8-C9-C10 -132°  0.004
3          C6-C7-O8-C9 -40°; C7-O8-C9-C10 143°  0.004